A relaxed molecule: computed positions (Å); atoms in the order of the SMILES, hydrogens last

## NC[C@H](O)CC=O

Double bond: C6=O7

Angles: N1–C2–C3 110°, C2–C3–O4 106°, C2–C3–C5 112°, O4–C3–C5 111°, C3–C5–C6 114°, C5–C6–O7 124°

C3 [C@H]: H12, O4, C5 anticlockwise seen from C2

atom x y z
N1 1.693 -0.923 0.859
C2 0.789 0.119 1.336
C3 -0.426 0.198 0.434
O4 -1.072 -1.062 0.522
C5 -0.048 0.519 -1.003
C6 -1.218 0.550 -1.937
O7 -2.345 0.229 -1.632
H8 2.502 -0.988 1.460
H9 1.215 -1.814 0.906
H10 0.431 -0.043 2.357
H11 1.312 1.076 1.313
H12 -1.090 0.982 0.812
H13 -1.866 -0.997 -0.019
H14 0.461 1.487 -1.068
H15 0.666 -0.221 -1.374
H16 -1.005 0.886 -2.966